# Effects of one substituent, computed (isolated molecules, 298.15 K, from a machine-learned potential, ±2 kJ/mol)

## Bond dissociation enthalpy

substituent	molecule	product	bond dissociation enthalpy (kJ/mol)
phenyl	O=[N+]([O-])OCCc1ccccc1	O=[N+]([O-])OC[CH]c1ccccc1 + [H]	372.2
dimethylamino	CN(C)CCO[N+](=O)[O-]	CN(C)[CH]CO[N+](=O)[O-] + [H]	374.0
4-fluorophenyl	O=[N+]([O-])OCCc1ccc(F)cc1	O=[N+]([O-])OC[CH]c1ccc(F)cc1 + [H]	374.5
ethynyl	C#CCCO[N+](=O)[O-]	C#C[CH]CO[N+](=O)[O-] + [H]	376.7
mercapto	O=[N+]([O-])OCCS	O=[N+]([O-])OC[CH]S + [H]	390.5
carboxy	O=C(O)CCO[N+](=O)[O-]	O=C(O)[CH]CO[N+](=O)[O-] + [H]	403.2
cyclopropyl	O=[N+]([O-])OCCC1CC1	O=[N+]([O-])OC[CH]C1CC1 + [H]	404.7
acetoxy	CC(=O)OCCO[N+](=O)[O-]	CC(=O)O[CH]CO[N+](=O)[O-] + [H]	409.8
cyclobutyl	O=[N+]([O-])OCCC1CCC1	O=[N+]([O-])OC[CH]C1CCC1 + [H]	414.5
nitro	O=[N+]([O-])CCO[N+](=O)[O-]	O=[N+]([O-])[CH]CO[N+](=O)[O-] + [H]	416.3
chloromethyl	O=[N+]([O-])OCCCCl	O=[N+]([O-])OC[CH]CCl + [H]	417.0
difluoromethyl	O=[N+]([O-])OCCC(F)F	O=[N+]([O-])OC[CH]C(F)F + [H]	431.2

## Imine formation with methylamine with CN

substituent	molecule	product	reaction enthalpy (kJ/mol)
benzyl	O=C(O)CCC(=O)CCc1ccccc1	CN=C(CCC(=O)O)CCc1ccccc1 + O	-9.9
hydroxymethyl	O=C(O)CCC(=O)CCO	CN=C(CCO)CCC(=O)O + O	-8.3
phenyl	O=C(O)CCC(=O)Cc1ccccc1	CN=C(CCC(=O)O)Cc1ccccc1 + O	-3.9
H	CC(=O)CCC(=O)O	CN=C(C)CCC(=O)O + O	-2.3
hydroxy	O=C(O)CCC(=O)CO	CN=C(CO)CCC(=O)O + O	2.8
oxiranyl	O=C(O)CCC(=O)CC1CO1	CN=C(CCC(=O)O)CC1CO1 + O	2.8
carboxymethyl	O=C(O)CCC(=O)CCC(=O)O	CN=C(CCC(=O)O)CCC(=O)O + O	9.2

## Proton affinity

substituent	molecule	product	proton affinity (kJ/mol)
cyano	N#Cc1cnc(C(N)=O)cn1	N#Cc1c[nH+]c(C(N)=O)cn1	828.6
trifluoromethyl	NC(=O)c1cnc(C(F)(F)F)cn1	NC(=O)c1cnc(C(F)(F)F)c[nH+]1	846.3
fluoro	NC(=O)c1cnc(F)cn1	NC(=O)c1cnc(F)c[nH+]1	850.4
carboxy	NC(=O)c1cnc(C(=O)O)cn1	NC(=O)c1cnc(C(=O)O)c[nH+]1	854.1
acetyl	CC(=O)c1cnc(C(N)=O)cn1	CC(=O)c1c[nH+]c(C(N)=O)cn1	870.6
methoxycarbonyl	COC(=O)c1cnc(C(N)=O)cn1	COC(=O)c1c[nH+]c(C(N)=O)cn1	874.8
H	NC(=O)c1cnccn1	NC(=O)c1cncc[nH+]1	875.2
ethynyl	C#Cc1cnc(C(N)=O)cn1	C#Cc1c[nH+]c(C(N)=O)cn1	875.3
acetoxy	CC(=O)Oc1cnc(C(N)=O)cn1	CC(=O)Oc1c[nH+]c(C(N)=O)cn1	885.7
vinyl	C=Cc1cnc(C(N)=O)cn1	C=Cc1c[nH+]c(C(N)=O)cn1	892.3
tert-butyl	CC(C)(C)c1cnc(C(N)=O)cn1	CC(C)(C)c1c[nH+]c(C(N)=O)cn1	902.6
acetamido	CC(=O)Nc1cnc(C(N)=O)cn1	CC(=O)Nc1c[nH+]c(C(N)=O)cn1	905.3